Calculated positions (Å) and forces (kcal/mol/Å, ±0.2), distorted molecules. Atoms in the order of the SMILES, hydrogens last

## C=CC[C@@H](Cl)CCc1ccncc1

Energy above the relaxed shape: 115.9 kcal/mol

atom x y z Fx Fy Fz
C1 -1.389 3.513 -1.106 65.2 -67.1 -34.6
C2 -1.560 2.109 -1.224 73.3 99.3 -28.8
C3 -0.752 1.184 -2.118 -65.8 186.7 -152.5
C4 -0.045 0.207 -1.558 84.6 -161.0 130.3
Cl5 0.693 -1.010 -2.736 -10.0 18.5 7.1
C6 1.045 0.620 -0.537 45.3 99.2 -129.0
C7 1.819 -0.399 0.040 -4.0 -81.6 160.4
C8 0.784 -1.130 1.181 57.7 -116.9 -171.9
C9 0.330 -2.533 0.815 138.9 131.4 -101.2
C10 -0.446 -3.055 1.694 -83.9 -151.8 -44.0
N11 -0.994 -2.537 2.721 -21.7 66.2 101.0
C12 -0.551 -1.296 3.102 -15.0 -104.7 -69.6
C13 0.333 -0.664 2.294 8.7 123.2 91.2
H14 -1.947 4.038 -0.357 -6.7 9.4 -2.0
H15 -0.399 4.069 -1.647 -72.2 -38.6 35.4
H16 -2.281 1.575 -0.753 -55.1 -21.1 41.6
H17 -0.018 1.898 -2.806 -35.0 -36.3 38.6
H18 -1.508 0.880 -2.899 18.4 -7.7 17.0
H19 -0.630 -0.459 -0.860 -4.7 7.5 -25.9
H20 1.881 1.228 -1.214 -47.1 -18.9 30.2
H21 0.686 1.367 0.160 -7.5 -3.3 4.2
H22 2.506 -0.036 0.832 2.3 12.2 -21.0
H23 2.389 -1.184 -0.455 -16.1 7.0 -15.0
H24 0.780 -2.952 -0.220 -34.5 14.4 64.2
H25 -0.886 -4.057 1.298 13.8 27.2 32.2
H26 -0.975 -0.848 3.898 -29.1 26.5 60.0
H27 0.615 0.353 2.691 0.0 -19.5 -18.0

## O=C(Oc1ccccc1)C(=O)c1ccco1

Energy above the relaxed shape: 11.0 kcal/mol

atom x y z Fx Fy Fz
O1 0.723 0.798 -0.031 -1.1 -54.3 11.4
C2 0.423 -0.355 0.294 -18.2 80.1 -10.9
O3 -0.809 -0.656 0.749 43.6 -55.3 1.1
C4 -1.777 0.267 0.888 24.1 45.2 12.3
C5 -1.580 1.375 1.740 -14.7 -29.3 -11.2
C6 -2.620 2.257 1.854 -19.7 25.6 9.2
C7 -3.830 2.143 1.128 49.2 -41.0 -4.6
C8 -3.920 1.056 0.266 4.1 2.5 -9.0
C9 -2.862 0.129 0.109 -53.7 0.6 -16.0
C10 1.342 -1.560 0.238 30.1 53.5 -53.6
O11 1.145 -2.511 0.888 -16.2 -63.1 45.6
C12 2.493 -1.440 -0.696 -0.7 8.7 7.3
C13 2.978 -0.439 -1.517 -37.2 2.0 7.3
C14 4.094 -0.969 -2.155 35.2 -15.4 -9.2
C15 4.292 -2.232 -1.665 -34.5 16.7 18.9
O16 3.306 -2.534 -0.748 11.3 9.2 -17.8
H17 -0.679 1.425 2.318 4.2 5.7 2.7
H18 -2.521 3.089 2.536 1.8 1.6 0.6
H19 -4.599 2.850 1.206 -19.6 18.4 4.1
H20 -4.780 0.965 -0.373 -5.8 -3.4 -1.2
H21 -2.960 -0.710 -0.595 3.4 11.3 10.3
H22 2.481 0.511 -1.705 7.5 -8.2 5.9
H23 4.761 -0.487 -2.854 -4.7 0.2 0.2
H24 5.007 -2.991 -1.827 11.8 -11.3 -3.4

## C#C[C@@H]1CCC=C[C@H]1Cc1ccccc1

Energy above the relaxed shape: 15.2 kcal/mol

atom x y z Fx Fy Fz
C1 0.198 -3.161 2.376 17.8 21.5 -17.2
C2 0.809 -2.324 1.739 -9.9 -14.6 7.0
C3 1.507 -1.270 0.999 -14.9 -7.7 -24.2
C4 2.536 -0.604 1.838 4.7 68.9 24.8
C5 3.408 0.391 1.000 -58.3 -1.8 8.9
C6 2.462 1.283 0.170 83.7 -34.2 26.9
C7 1.239 0.948 -0.052 -84.1 41.0 -51.3
C8 0.485 -0.225 0.432 14.3 -18.6 37.9
C9 -0.347 -0.878 -0.644 -41.5 6.4 -9.3
C10 -1.518 0.007 -1.089 -7.6 -7.6 25.9
C11 -2.638 0.210 -0.240 27.4 -19.7 7.4
C12 -3.670 1.036 -0.586 -27.2 14.1 0.6
C13 -3.644 1.708 -1.808 43.9 -7.1 -8.9
C14 -2.522 1.590 -2.651 -13.4 -38.2 38.7
C15 -1.507 0.672 -2.282 16.3 27.5 -39.6
H16 -0.280 -3.924 2.916 -5.9 -6.9 5.8
H17 2.045 -1.701 0.116 -11.7 1.3 12.5
H18 3.191 -1.282 2.307 14.2 -24.7 13.6
H19 2.043 0.006 2.688 12.9 -22.2 -29.0
H20 3.950 1.009 1.680 14.0 8.7 9.4
H21 4.090 -0.170 0.395 11.0 -3.8 -12.6
H22 2.955 2.090 -0.301 0.1 22.9 -10.1
H23 0.635 1.664 -0.715 17.3 -24.9 22.3
H24 -0.156 0.097 1.302 7.5 -8.1 -19.4
H25 0.236 -1.112 -1.529 7.3 -1.1 0.2
H26 -0.793 -1.811 -0.271 7.9 2.9 0.7
H27 -2.655 -0.313 0.712 -0.8 1.4 -1.4
H28 -4.537 1.202 0.080 15.9 -6.7 -9.1
H29 -4.413 2.360 -2.082 -25.2 18.3 -6.6
H30 -2.487 2.071 -3.588 1.4 12.9 -18.3
H31 -0.636 0.561 -2.969 -17.1 0.2 14.1

## N[C@@H]1C[C@H]1/C=C\C(=O)O

Energy above the relaxed shape: 7.4 kcal/mol

atom x y z Fx Fy Fz
N1 -2.366 1.324 0.932 23.4 -62.3 -36.8
C2 -1.125 0.629 1.355 -16.7 20.2 -18.6
C3 0.106 1.457 1.359 -0.6 14.9 7.6
C4 -0.088 0.435 0.249 9.4 -4.2 44.6
C5 0.791 -0.725 0.358 -2.4 -28.2 -47.9
C6 1.304 -1.455 -0.690 -24.3 41.9 25.9
C7 1.105 -1.119 -2.121 -5.0 -1.4 42.6
O8 0.426 -0.218 -2.562 12.5 -12.6 -10.6
O9 1.791 -2.028 -2.837 -12.0 23.1 -49.3
H10 -3.009 0.584 0.531 17.7 34.1 20.4
H11 -2.762 1.767 1.714 -19.7 10.2 23.7
H12 -1.196 -0.164 2.085 -1.0 -1.9 2.6
H13 0.829 1.281 2.149 0.8 -4.5 -6.9
H14 0.021 2.506 1.085 -3.6 -6.7 -0.2
H15 -0.360 0.811 -0.687 -4.5 8.0 -25.5
H16 0.949 -1.120 1.347 5.1 1.3 6.6
H17 1.891 -2.308 -0.481 11.6 -15.6 2.4
H18 1.621 -1.721 -3.766 9.2 -16.2 19.3

## C/C(=C\c1ccco1)c1ccc(C#N)cc1

Energy above the relaxed shape: 99.7 kcal/mol

atom x y z Fx Fy Fz
C1 -1.229 1.625 -0.090 -49.5 -190.6 -165.6
C2 -0.300 0.326 0.014 -76.7 -2.2 58.3
C3 -0.651 -0.590 1.038 95.0 14.2 -73.2
C4 -1.600 -0.442 2.115 122.7 -72.8 -87.3
C5 -2.319 0.512 2.544 -122.6 23.9 104.7
C6 -3.100 -0.087 3.689 112.4 -88.3 -32.0
C7 -2.440 -1.396 3.876 -38.7 93.9 -42.8
O8 -1.523 -1.558 2.832 -51.1 -22.0 64.6
C9 0.722 0.081 -0.997 3.0 -4.6 19.0
C10 1.450 1.131 -1.540 -106.1 77.0 85.6
C11 2.429 0.993 -2.352 130.8 3.7 -122.8
C12 2.819 -0.307 -2.839 20.7 56.4 9.7
C13 3.979 -0.467 -3.739 -441.8 74.5 327.9
N14 4.795 -0.622 -4.347 411.5 -75.6 -307.5
C15 2.149 -1.340 -2.250 53.7 -50.5 -58.6
C16 1.148 -1.173 -1.373 -28.6 12.1 18.8
H17 -2.315 1.295 0.041 36.4 14.2 0.7
H18 -1.128 1.919 -1.182 -7.9 0.7 28.7
H19 -0.964 2.337 0.444 52.4 147.7 119.4
H20 0.149 -1.460 1.071 -50.9 33.6 9.0
H21 -2.500 1.461 2.187 -2.0 35.3 -18.3
H22 -3.772 0.350 4.339 -28.2 18.0 23.2
H23 -2.650 -2.222 4.518 4.2 -6.2 3.3
H24 1.143 2.179 -1.242 10.5 -30.1 -6.6
H25 2.975 1.918 -2.747 -18.1 -35.0 13.5
H26 2.484 -2.327 -2.608 -12.5 5.0 13.1
H27 0.650 -2.015 -1.027 -18.8 -31.9 15.7

## CO[P@@](C)(=O)OCF

Energy above the relaxed shape: 5.5 kcal/mol

atom x y z Fx Fy Fz
C1 -0.644 -1.236 1.737 16.8 -1.6 0.2
O2 -0.703 -1.193 0.292 -7.5 5.1 3.6
P3 -0.498 0.201 -0.450 14.9 -68.4 -23.6
C4 -0.954 -0.227 -2.144 25.0 1.5 20.2
O5 -1.107 1.325 0.178 -25.2 48.8 22.5
O6 1.101 0.318 -0.559 5.8 4.6 1.9
C7 1.765 1.225 0.236 -23.1 39.7 35.8
F8 2.053 0.684 1.505 -5.1 2.5 -24.1
H9 -0.967 -2.215 2.069 -6.2 -3.2 -7.1
H10 -1.278 -0.473 2.194 5.6 0.2 -4.8
H11 0.412 -1.151 2.040 -10.9 7.6 -0.1
H12 -0.334 -1.091 -2.448 -10.3 12.3 -0.4
H13 -0.746 0.663 -2.739 -2.2 -6.1 -3.4
H14 -2.001 -0.466 -2.136 -9.1 -2.9 -4.6
H15 1.162 2.179 0.447 13.8 -36.5 -9.1
H16 2.685 1.490 -0.227 17.8 -3.6 -7.1

## N#C[C@@](O)([SiH3])CC1CC1

Energy above the relaxed shape: 7.2 kcal/mol

atom x y z Fx Fy Fz
N1 0.181 -3.033 -1.082 -6.7 15.0 11.7
C2 -0.228 -2.118 -0.486 4.1 -10.6 -14.8
C3 -0.728 -0.950 0.257 -13.0 18.2 -20.3
O4 -1.802 -0.266 -0.511 11.9 -33.6 41.3
Si5 -1.582 -1.556 1.829 -13.2 7.6 14.5
C6 0.450 0.032 0.540 -28.3 -26.1 8.1
C7 1.068 0.553 -0.684 0.5 26.6 -25.1
C8 1.793 1.874 -0.648 6.3 -10.7 -2.1
C9 0.483 1.819 -1.318 10.3 -16.5 -75.6
H10 -1.359 0.167 -1.215 14.1 15.7 -25.4
H11 -2.080 -0.335 2.579 6.7 -13.3 -8.2
H12 -2.704 -2.453 1.487 1.8 3.5 -1.5
H13 -0.622 -2.325 2.643 2.0 2.9 -0.6
H14 -0.010 0.827 1.112 4.8 7.5 7.7
H15 1.156 -0.530 1.135 7.6 1.9 8.4
H16 1.453 -0.164 -1.388 1.7 -5.4 -1.0
H17 1.792 2.349 0.300 7.0 9.8 15.1
H18 2.682 1.964 -1.253 -0.4 2.7 2.7
H19 0.478 1.888 -2.471 1.9 -5.8 46.6
H20 -0.363 2.288 -0.912 -19.1 10.5 18.5